Computed bond dissociation enthalpies (isolated molecules, 298.15 K, ±0.5 kcal/mol)

COCC(=O)C=CC(F)(F)F

bond: radicals formed | bond dissociation enthalpy (kcal/mol)
C-C: [CH2]OC + O=[C]C=CC(F)(F)F | 77.0
C-O: C[O] + [CH2]C(=O)C=CC(F)(F)F | 77.2
C-H: CO[CH]C(=O)C=CC(F)(F)F + [H] | 82.3
C-O: [CH3] + [O]CC(=O)C=CC(F)(F)F | 84.2
C-C: COC[C]=O + [CH]=CC(F)(F)F | 95.7
C-H: [CH2]OCC(=O)C=CC(F)(F)F + [H] | 97.1
C-C: [CH]=CC(=O)COC + F[C](F)F | 107.9
C-F: COCC(=O)C=C[C](F)F + [F] | 108.6
C-H: COCC(=O)[C]=CC(F)(F)F + [H] | 110.3
C-H: COCC(=O)C=[C]C(F)(F)F + [H] | 114.2

COCC(=O)C=CCN

C-N: [CH2]C=CC(=O)COC + [NH2] | 67.7
C-H: COCC(=O)C=C[CH]N + [H] | 71.5
C-O: C[O] + [CH2]C(=O)C=CCN | 77.8
C-C: [CH2]OC + NCC=C[C]=O | 78.2
C-O: [CH3] + NCC=CC(=O)C[O] | 82.9
C-H: CO[CH]C(=O)C=CCN + [H] | 83.6
C-C: [CH]=CC(=O)COC + [CH2]N | 94.7
C-H: [CH2]OCC(=O)C=CCN + [H] | 96.4
C-C: COC[C]=O + [CH]=CCN | 96.7
N-H: COCC(=O)C=CC[NH] + [H] | 100.6
C-H: COCC(=O)C=[C]CN + [H] | 107.8
C-H: COCC(=O)[C]=CCN + [H] | 109.2

COCC=CC(=O)CC(N)=O

C-O: C[O] + [CH2]C=CC(=O)CC(N)=O | 68.4
C-H: CO[CH]C=CC(=O)CC(N)=O + [H] | 75.6
C-C: COCC=C[C]=O + [CH2]C(N)=O | 81.1
C-C: [CH2]C(=O)C=CCOC + N[C]=O | 82.0
C-O: [CH3] + NC(=O)CC(=O)C=CC[O] | 84.6
C-H: COCC=CC(=O)[CH]C(N)=O + [H] | 90.4
C-H: [CH2]OCC=CC(=O)CC(N)=O + [H] | 96.8
C-C: [CH2]OC + [CH]=CC(=O)CC(N)=O | 98.2
C-C: [CH]=CCOC + NC(=O)C[C]=O | 98.8
C-N: COCC=CC(=O)C[C]=O + [NH2] | 101.4
C-H: COC[C]=CC(=O)CC(N)=O + [H] | 109.2
C-H: COCC=[C]C(=O)CC(N)=O + [H] | 112.6
N-H: COCC=CC(=O)CC([NH])=O + [H] | 114.4

COCC=CC(=O)CC=O

C-O: C[O] + [CH2]C=CC(=O)CC=O | 68.1
C-C: COCC=C[C]=O + [CH2]C=O | 75.2
C-C: [CH2]C(=O)C=CCOC + [CH]=O | 76.1
C-H: CO[CH]C=CC(=O)CC=O + [H] | 76.2
C-O: [CH3] + [O]CC=CC(=O)CC=O | 84.6
C-H: COCC=CC(=O)[CH]C=O + [H] | 89.3
C-H: COCC=CC(=O)C[C]=O + [H] | 89.8
C-H: [CH2]OCC=CC(=O)CC=O + [H] | 97.2
C-C: [CH]=CCOC + O=[C]CC=O | 98.2
C-C: [CH2]OC + [CH]=CC(=O)CC=O | 98.4
C-H: COC[C]=CC(=O)CC=O + [H] | 109.5
C-H: COCC=[C]C(=O)CC=O + [H] | 111.4

COCC=CC(=O)CCN

C-O: C[O] + [CH2]C=CC(=O)CCN | 68.6
C-H: CO[CH]C=CC(=O)CCN + [H] | 76.5
C-C: [CH2]C(=O)C=CCOC + [CH2]N | 77.7
C-O: [CH3] + NCCC(=O)C=CC[O] | 84.2
C-C: COCC=C[C]=O + [CH2]CN | 85.3
C-N: [CH2]CC(=O)C=CCOC + [NH2] | 86.6
C-H: COCC=CC(=O)C[CH]N + [H] | 92.0
C-H: COCC=CC(=O)[CH]CN + [H] | 93.2
C-H: [CH2]OCC=CC(=O)CCN + [H] | 96.7
C-C: [CH]=CCOC + NCC[C]=O | 97.7
C-C: [CH2]OC + [CH]=CC(=O)CCN | 97.9
N-H: COCC=CC(=O)CC[NH] + [H] | 100.7
C-H: COC[C]=CC(=O)CCN + [H] | 110.4
C-H: COCC=[C]C(=O)CCN + [H] | 111.8

COCC=CC(=O)CS(C)(=O)=O

C-S: [CH2]C(=O)C=CCOC + C[S](=O)=O | 64.8
C-O: C[O] + [CH2]C=CC(=O)CS(C)(=O)=O | 67.7
C-S: COCC=CC(=O)C[S](=O)=O + [CH3] | 74.3
C-H: CO[CH]C=CC(=O)CS(C)(=O)=O + [H] | 75.6
C-O: [CH3] + CS(=O)(=O)CC(=O)C=CC[O] | 84.7
C-C: COCC=C[C]=O + [CH2]S(C)(=O)=O | 85.4
C-H: [CH2]OCC=CC(=O)CS(C)(=O)=O + [H] | 97.0
C-C: [CH2]OC + [CH]=CC(=O)CS(C)(=O)=O | 98.7
C-H: COCC=CC(=O)[CH]S(C)(=O)=O + [H] | 99.6
C-C: [CH]=CCOC + CS(=O)(=O)C[C]=O | 100.6
C-H: [CH2]S(=O)(=O)CC(=O)C=CCOC + [H] | 104.6
C-H: COC[C]=CC(=O)CS(C)(=O)=O + [H] | 109.9
C-H: COCC=[C]C(=O)CS(C)(=O)=O + [H] | 113.1

COCC=CC(=O)CSC

C-S: [CH2]C(=O)C=CCOC + C[S] | 67.3
C-O: C[O] + [CH2]C=CC(=O)CSC | 67.7
C-S: COCC=CC(=O)C[S] + [CH3] | 75.1
C-C: COCC=C[C]=O + [CH2]SC | 76.2
C-H: CO[CH]C=CC(=O)CSC + [H] | 76.3
C-O: [CH3] + CSCC(=O)C=CC[O] | 84.2
C-H: COCC=CC(=O)[CH]SC + [H] | 85.1
C-H: [CH2]SCC(=O)C=CCOC + [H] | 94.5
C-H: [CH2]OCC=CC(=O)CSC + [H] | 96.7
C-C: [CH]=CCOC + CSC[C]=O | 98.0
C-C: [CH2]OC + [CH]=CC(=O)CSC | 98.3
C-H: COCC=[C]C(=O)CSC + [H] | 109.8
C-H: COC[C]=CC(=O)CSC + [H] | 110.3

COCC=CC(C)=O

C-O: C[O] + [CH2]C=CC(C)=O | 68.0
C-H: CO[CH]C=CC(C)=O + [H] | 76.6
C-C: COCC=C[C]=O + [CH3] | 84.1
C-O: [CH3] + CC(=O)C=CC[O] | 84.2
C-H: [CH2]C(=O)C=CCOC + [H] | 95.8
C-H: [CH2]OCC=CC(C)=O + [H] | 96.7
C-C: [CH]=CCOC + C[C]=O | 96.8
C-C: [CH2]OC + [CH]=CC(C)=O | 97.6
C-H: COC[C]=CC(C)=O + [H] | 109.2
C-H: COCC=[C]C(C)=O + [H] | 110.0